**Tautomers (computed, isolated molecules, 298.15 K, from a machine-learned potential, ±0.4 kcal/mol)**

tautomer A: tautomer B, ΔH (A to B) (kcal/mol), ΔG (A to B) (kcal/mol), B at equilibrium (%)
O=NCC1CC(F)CN1: ON=CC1CC(F)CN1, -15.5, -14.7, >99
C=C1N=CNN=C1CF: Cc1ncnnc1CF, -9.5, -9.9, >99
C=C1NC=NN=C1CF: Cc1ncnnc1CF, -14.5, -14.9, >99
COC(O)=CNCSC: COC(=O)CNCSC, -27.5, -26.4, >99